Calculated tautomeric equilibria (isolated molecules, 298.15 K, ±1.2 to 3 kJ/mol)

tautomer A	tautomer B	ΔH (A to B) (kJ/mol)	ΔG (A to B) (kJ/mol)
CC(=O)Nc1ccc(C(C)C)cn1	CC(O)=Nc1ccc(C(C)C)cn1	24.5	28.3
CC(=O)Nc1ccc(C(C)C)cn1	CC(=O)N=c1ccc(C(C)C)c[nH]1	33.6	35.8
CC(=O)Nc1ccc(C(C)C)cn1	C=C(O)N=c1ccc(C(C)C)c[nH]1	145.5	149.1
CC(=O)Nc1ccc(C(C)C)cn1	C=C(O)Nc1ccc(C(C)C)cn1	90.0	93.7
N#CCC=CO	N#CCCC=O	-37.3	-38.8
CC(=O)NCOC(=O)C(N)S	C=C(O)NCOC(O)=C(N)S	198.6	202.5
CC(=O)NCOC(=O)C(N)S	CC(O)=NCOC(O)C(=N)S	114.7	118.7
CC(=O)NCOC(=O)C(N)S	C=C(O)NCOC(=O)C(N)S	104.6	107.9
CC(=O)NCOC(=O)C(N)S	CC(=O)NCOC(O)C(=N)S	51.2	62.2
CC(=O)c1ccncc1CO	C=C(O)c1ccncc1CO	46.0	48.1
COc1c[nH]c2cc(C(C)=O)ccc12	COC1=c2ccc(=C(C)O)cc2N=C1	120.7	120.2
COc1c[nH]c2cc(C(C)=O)ccc12	C=C(O)c1ccc2c(OC)c[nH]c2c1	54.8	56.0
COc1c[nH]c2cc(C(C)=O)ccc12	C=C(O)C1C=CC2=C(OC)C=NC2=C1	183.8	185.8
COc1c[nH]c2cc(C(C)=O)ccc12	COC1=C2C=CC(C(C)=O)C=C2N=C1	133.8	133.5
CN(C)COC(=O)C(O)O	CN(C)COC(O)C(=O)O	-10.8	-2.9
CN(C)COC(=O)C(O)O	CN(C)COC(O)=C(O)O	112.0	116.4
C#CCC(C)OC(C)=O	C#CCC(C)OC(=C)O	109.2	112.3
CC(=O)NCC=Cc1cccc(C(N)=O)c1	C=C(O)NCC=Cc1cccc(C(=N)O)c1	164.9	160.8
CC(=O)NCC=Cc1cccc(C(N)=O)c1	C=C(O)NCC=Cc1cccc(C(N)=O)c1	120.0	115.3
CC(=O)NCC=Cc1cccc(C(N)=O)c1	CC(O)=NCC=Cc1cccc(C(N)=O)c1	69.2	62.8
CC(=O)NCC=Cc1cccc(C(N)=O)c1	CC(=O)NCC=Cc1cccc(C(=N)O)c1	62.9	55.8